**Geometry, computed (gas phase, Å, at the energy minimum)**

34
C10H21NO2
H 0.992 -0.365 -1.883
H -1.835 -0.864 0.465
H 0.446 -0.926 2.261
H -0.769 3.129 0.608
H 0.867 1.978 -1.637
H 0.681 1.365 2.622
H -0.569 0.016 -3.501
H 1.274 2.872 1.929
C 0.566 1.457 0.453
H 1.726 -0.297 0.339
C -0.846 2.049 0.471
H 1.389 -2.665 0.960
H 2.259 1.410 1.825
H 1.155 -2.665 -1.373
N -1.421 -0.803 1.391
H -1.434 1.636 1.286
H -0.291 -3.181 1.011
C 1.355 2.128 -0.674
C 1.237 1.791 1.787
C -1.286 -0.499 -2.854
H 2.373 1.736 -0.737
O -1.015 -0.229 -1.497
H -2.431 -1.495 2.835
H -1.369 1.855 -0.461
H 1.419 3.202 -0.497
C 0.017 -1.039 1.266
O -1.984 -1.925 2.103
C 0.310 -2.196 -0.872
H -0.595 -2.635 -1.290
C 0.654 -0.071 0.253
C 0.282 -0.671 -1.108
H -1.248 -1.569 -3.074
C 0.375 -2.399 0.656
H -2.287 -0.131 -3.063
SMILES: CO[C@@H]1CC[C@H](NO)[C@@H]1C(C)(C)C

38
C13H19NO3S2
C -0.053 -0.337 0.642
C -1.572 -0.259 0.566
H 0.751 3.480 2.725
H 2.560 1.837 -0.785
N 0.406 0.366 1.839
C 1.258 4.937 -0.302
H -2.018 -2.951 0.178
H 0.048 -2.298 1.497
S 0.732 -1.902 -2.119
C 2.074 2.670 -0.299
C -0.098 -2.539 -0.623
H -0.939 -4.677 -2.116
C 0.853 4.803 1.025
O -2.169 -3.013 -1.868
C 1.867 3.877 -0.961
C 1.049 3.603 1.693
H -3.183 -0.972 -0.693
S 1.903 1.023 1.870
H 0.365 0.197 -0.214
C -1.624 -2.423 -0.705
H -1.993 -0.714 1.470
H 1.510 -1.819 0.638
H 0.177 -3.588 -0.521
H 2.186 3.986 -1.987
H -2.587 -4.772 -2.761
O 2.815 0.253 1.082
H -1.742 -0.481 -1.573
H -2.315 -4.895 -1.010
C 0.421 -1.787 0.602
O 2.167 1.288 3.249
H 0.390 5.634 1.537
H 0.189 -0.060 2.731
C -1.983 -4.412 -1.933
H 1.103 5.874 -0.817
C -2.094 -0.982 -0.670
H -1.880 0.786 0.560
H -0.233 -2.281 -2.967
C 1.658 2.547 1.021
SMILES: CO[C@@H]1CC[C@@H](NS(=O)(=O)c2ccccc2)C[C@@H]1S

38
C13H19NO3S2
C -0.222 0.619 -0.219
C 1.725 1.463 1.113
H 1.834 2.330 0.458
H 1.140 -0.583 0.951
H 2.714 1.203 1.488
H 0.644 -3.055 0.535
H -2.127 1.329 0.453
H -2.116 4.275 1.957
H -0.145 1.483 -0.886
C -1.194 0.993 0.900
C -0.619 2.114 1.776
S 2.472 -1.588 -1.104
H -1.576 4.929 0.396
N 2.088 -0.035 -0.793
H 1.977 0.502 -1.643
H 1.153 2.656 2.824
C -0.788 -2.897 -3.058
S -1.577 -0.509 1.864
C 0.455 -2.341 -2.782
C 0.226 -3.007 -0.461
C 0.784 1.797 2.266
H -2.495 -3.922 -2.259
H -1.177 -2.868 -4.066
O -0.543 3.312 1.017
H -2.397 0.083 2.740
C -1.527 -3.494 -2.040
O 3.262 -1.556 -2.292
H -2.545 3.448 0.444
O 2.950 -2.153 0.115
H 1.049 -1.882 -3.559
H -1.282 2.276 2.635
H -1.593 -4.023 0.040
C 0.948 -2.395 -1.480
C -1.021 -3.553 -0.747
H -0.619 -0.216 -0.797
H 0.730 0.951 2.952
C -1.764 4.017 0.955
C 1.176 0.296 0.304
SMILES: CO[C@@H]1CC[C@H](NS(=O)(=O)c2ccccc2)C[C@H]1S

40
C13H17F3N2O4S
C -1.170 -0.221 4.245
C -0.719 0.196 -0.893
C -2.059 0.647 2.328
H 0.102 -1.740 -1.190
O -1.806 2.399 -0.056
H 2.601 0.292 -3.054
H 0.987 -0.254 4.423
C -0.800 0.904 1.803
H -2.352 -0.771 5.779
N -2.252 0.097 3.526
H -2.945 0.915 1.768
N -1.408 -0.831 5.443
F 4.289 -2.465 -0.071
C 3.558 -1.365 -0.118
H -3.064 -0.720 -2.188
S -0.638 1.608 0.212
O -1.239 -0.419 -3.155
F 4.382 -0.324 -0.296
H 0.479 -1.077 0.394
O 2.659 -1.488 -1.090
C 1.731 -0.379 -1.220
H -1.474 1.503 -2.443
C -0.778 0.663 -2.361
H 0.905 1.977 -2.375
C 0.390 -0.829 -0.664
H 1.339 -0.927 -3.242
C 0.145 0.013 3.801
H -0.681 -0.828 6.134
H -3.103 0.376 -3.585
H 2.117 0.472 -0.662
C 0.588 1.068 -2.889
H -2.884 -1.372 -3.825
C -2.646 -0.531 -3.181
C 1.627 -0.032 -2.688
C 0.329 0.585 2.564
O 0.671 2.197 0.129
F 2.996 -1.189 1.094
H 1.318 0.797 2.183
H 0.485 1.298 -3.948
H -1.682 -0.247 -0.633
SMILES: CO[C@@H]1CC[C@H](OC(F)(F)F)C[C@H]1S(=O)(=O)c1ccc(N)nc1

25
C7H13NO4
N -0.357 0.431 0.780
H -0.671 2.591 -0.410
H 0.071 -2.678 -0.162
O 0.711 1.254 -1.173
H -0.702 -3.485 1.781
H -0.668 -2.933 3.465
O -0.023 2.291 -3.391
O -0.404 4.303 -2.518
H 1.853 -0.898 -1.219
C 0.240 2.573 -1.012
C 1.309 -0.860 -0.280
O -0.343 -1.461 2.123
C -0.763 -0.948 0.865
H -0.564 -1.417 -1.225
C -0.091 3.156 -2.372
H 0.989 3.212 -0.540
H -2.070 -2.562 2.439
H 1.629 1.113 0.650
H 0.265 1.444 -3.019
C -0.983 -2.675 2.459
C -0.025 -1.604 -0.297
H -0.386 0.893 1.675
C 0.890 0.559 0.065
H 1.942 -1.250 0.515
H -1.850 -1.048 0.801
SMILES: CO[C@@H]1CC[C@@H](OCC(=O)O)N1

25
C7H13NO4
H 0.112 -1.744 -1.019
H 1.645 1.844 -1.771
O -1.552 0.155 0.039
H 2.440 -0.122 2.316
H -1.838 -1.904 0.079
C 2.499 0.138 1.264
N 0.183 -0.789 -1.339
C -1.011 0.008 -1.276
H -0.247 -0.353 1.715
H -1.141 2.163 -1.314
C -0.493 1.374 -1.684
O -2.763 -1.633 2.769
O -0.781 -0.676 2.466
H -0.451 1.428 -2.769
H -3.286 -0.929 0.383
C -1.960 -1.120 2.037
H 3.355 -0.368 0.811
O 1.292 -0.290 0.662
H 0.946 1.997 -0.162
C 1.258 -0.050 -0.751
H 2.635 1.218 1.168
H -1.778 -0.403 -1.934
C 0.923 1.415 -1.081
C -2.210 -0.984 0.544
H 2.221 -0.376 -1.152
SMILES: CO[C@@H]1CC[C@H](OCC(=O)O)N1